Reaction enthalpies from bond strengths (computed, isolated molecules, 298.15 K, bond dissociation enthalpies in kJ/mol, from a machine-learned potential, ±2 kJ/mol)

CSSCc1ccco1 + Cl → CSSC(Cl)c1ccco1 + [H][H]; broken C-H in CSSCc1ccco1 352.5, Cl-H in Cl 431.1; formed C-Cl in CSSC(Cl)c1ccco1 271.2, H-H in [H][H] 435.4; ΔH 783.6 - 706.6 = 77.0 kJ/mol

N#CCC(=O)COC(F)(F)F + Cl → N#CCCl + O=CCOC(F)(F)F; broken C-C in N#CCC(=O)COC(F)(F)F 313.5, Cl-H in Cl 431.1; formed C-Cl in N#CCCl 297.3, C-H in O=CCOC(F)(F)F 378.8; ΔH 744.6 - 676.1 = 68.5 kJ/mol

O=C(Cc1ccco1)SCc1ccccc1 + Cl → O=C(CCl)SCc1ccccc1 + c1ccoc1; broken C-C in O=C(Cc1ccco1)SCc1ccccc1 442.9, Cl-H in Cl 431.1; formed C-Cl in O=C(CCl)SCc1ccccc1 312.6, C-H in c1ccoc1 501.7; ΔH 874.0 - 814.3 = 59.7 kJ/mol

NC(=O)c1cccc(C(=O)NCCl)c1 + C → CC(=O)c1cccc(C(N)=O)c1 + NCCl; broken C-N in NC(=O)c1cccc(C(=O)NCCl)c1 402.7, C-H in C 438.0; formed C-C in CC(=O)c1cccc(C(N)=O)c1 358.1, N-H in NCCl 434.5; ΔH 840.7 - 792.6 = 48.1 kJ/mol

O=C(O)CC#CCS + [H][H] → C#CCS + CC(=O)O; broken C-C in O=C(O)CC#CCS 497.1, H-H in [H][H] 435.4; formed C-H in C#CCS 558.2, C-H in CC(=O)O 412.6; ΔH 932.5 - 970.8 = -38.3 kJ/mol